**Bonds broken and formed, calculated (gas phase, 298.15 K, bond dissociation enthalpies in kcal/mol, ±0.5 kcal/mol)**

CC(C)C1CCCC1S + chlorine, ClCl → chloromethane, CCl + CC(Cl)C1CCCC1S; broken C-C in CC(C)C1CCCC1S 88.0, Cl-Cl in chlorine, ClCl 57.8; formed C-Cl in chloromethane, CCl 83.6, C-Cl in CC(Cl)C1CCCC1S 86.0; ΔH 145.8 - 169.6 = -23.8 kcal/mol